Bond dissociation enthalpy by substituent (computed, gas phase, 298.15 K, machine-learned potential, ±2 kJ/mol)

substituent: molecule; product; bond dissociation enthalpy (kJ/mol)
phenyl: NC(C(=O)NCc1ccccc1)C(F)(F)F; [NH]C(=O)C(N)C(F)(F)F + [CH2]c1ccccc1; 361.5
formyl: NC(C(=O)NCC=O)C(F)(F)F; [NH]C(=O)C(N)C(F)(F)F + [CH2]C=O; 383.5
methylthio: CSCNC(=O)C(N)C(F)(F)F; [CH2]SC + [NH]C(=O)C(N)C(F)(F)F; 384.1
dimethylamino: CN(C)CNC(=O)C(N)C(F)(F)F; [CH2]N(C)C + [NH]C(=O)C(N)C(F)(F)F; 389.8
dimethylphosphino: CP(C)CNC(=O)C(N)C(F)(F)F; [CH2]P(C)C + [NH]C(=O)C(N)C(F)(F)F; 390.3
carboxy: NC(C(=O)NCC(=O)O)C(F)(F)F; [NH]C(=O)C(N)C(F)(F)F + [CH2]C(=O)O; 393.8
methoxycarbonyl: COC(=O)CNC(=O)C(N)C(F)(F)F; [CH2]C(=O)OC + [NH]C(=O)C(N)C(F)(F)F; 395.4
trimethylsilyl: C[Si](C)(C)CNC(=O)C(N)C(F)(F)F; [CH2][Si](C)(C)C + [NH]C(=O)C(N)C(F)(F)F; 397.3
acetamido: CC(=O)NCNC(=O)C(N)C(F)(F)F; [CH2]NC(C)=O + [NH]C(=O)C(N)C(F)(F)F; 402.3
chloro: NC(C(=O)NCCl)C(F)(F)F; [NH]C(=O)C(N)C(F)(F)F + [CH2]Cl; 405.1
H: CNC(=O)C(N)C(F)(F)F; [CH3] + [NH]C(=O)C(N)C(F)(F)F; 407.2
nitro: NC(C(=O)NC[N+](=O)[O-])C(F)(F)F; [NH]C(=O)C(N)C(F)(F)F + [CH2][N+](=O)[O-]; 414.3